Conformers, computed (gas phase, atoms numbered as in the SMILES, hydrogens last, ±0.1 kcal/mol)

CC(=O)NCC(=O)c1cccc(OC(C)=O)c1

conformer  shape                                                                                          energy above the lowest (kcal/mol)
1          C1-C2-N4-C5 178°; C2-N4-C5-C6 -174°; N4-C5-C6-O7 -2°; C5-C6-C8-C9 1°; C11-C12-O13-C14 58°      0.00
2          C1-C2-N4-C5 180°; C2-N4-C5-C6 179°; N4-C5-C6-O7 -1°; C5-C6-C8-C9 -1°; C11-C12-O13-C14 -59°     0.02
3          C1-C2-N4-C5 177°; C2-N4-C5-C6 -173°; N4-C5-C6-O7 0°; C5-C6-C8-C9 -180°; C11-C12-O13-C14 -124°  0.08
4          C1-C2-N4-C5 -179°; C2-N4-C5-C6 -179°; N4-C5-C6-O7 0°; C5-C6-C8-C9 -1°; C11-C12-O13-C14 121°    0.20
5          C1-C2-N4-C5 -179°; C2-N4-C5-C6 173°; N4-C5-C6-O7 0°; C5-C6-C8-C9 180°; C11-C12-O13-C14 123°    0.32

CC(=O)NCC(=O)c1cccc(S(C)(=O)=O)c1

conformer  shape                                                                                        energy above the lowest (kcal/mol)
1          C1-C2-N4-C5 -178°; C2-N4-C5-C6 171°; N4-C5-C6-O7 1°; C5-C6-C8-C9 179°; C11-C12-S13-C14 -90°  0.00
2          C1-C2-N4-C5 -177°; C2-N4-C5-C6 172°; N4-C5-C6-O7 0°; C5-C6-C8-C9 180°; C11-C12-S13-C14 -89°  0.02
3          C1-C2-N4-C5 179°; C2-N4-C5-C6 -177°; N4-C5-C6-O7 0°; C5-C6-C8-C9 -2°; C11-C12-S13-C14 -97°   0.15
4          C1-C2-N4-C5 166°; C2-N4-C5-C6 -87°; N4-C5-C6-O7 -7°; C5-C6-C8-C9 179°; C11-C12-S13-C14 91°   0.95

CC(=O)Nc1cccc(C(=O)CBr)c1

conformer  shape                                                                          energy above the lowest (kcal/mol)
1          C1-C2-N4-C5 176°; C2-N4-C5-C6 5°; C8-C9-C10-O11 -179°; C9-C10-C12-Br13 76°     0.00
2          C1-C2-N4-C5 -175°; C2-N4-C5-C6 170°; C8-C9-C10-O11 -5°; C9-C10-C12-Br13 -75°   0.23
3          C1-C2-N4-C5 176°; C2-N4-C5-C6 -1°; C8-C9-C10-O11 -1°; C9-C10-C12-Br13 75°      0.70
4          C1-C2-N4-C5 179°; C2-N4-C5-C6 -7°; C8-C9-C10-O11 0°; C9-C10-C12-Br13 74°       0.78
5          C1-C2-N4-C5 -178°; C2-N4-C5-C6 -1°; C8-C9-C10-O11 -179°; C9-C10-C12-Br13 179°  1.26

CC(=O)Nc1cccc(C(=O)CC2CC2)c1

conformer  shape                                                                                               energy above the lowest (kcal/mol)
1          C1-C2-N4-C5 177°; C2-N4-C5-C6 3°; C8-C9-C10-O11 -178°; C9-C10-C12-C13 176°; C10-C12-C13-C14 -87°    0.00
2          C1-C2-N4-C5 177°; C2-N4-C5-C6 2°; C8-C9-C10-O11 176°; C9-C10-C12-C13 -76°; C10-C12-C13-C14 -145°    0.03
3          C1-C2-N4-C5 -177°; C2-N4-C5-C6 173°; C8-C9-C10-O11 4°; C9-C10-C12-C13 74°; C10-C12-C13-C14 74°      0.19
4          C1-C2-N4-C5 -178°; C2-N4-C5-C6 180°; C8-C9-C10-O11 -2°; C9-C10-C12-C13 -175°; C10-C12-C13-C14 159°  0.20
5          C1-C2-N4-C5 178°; C2-N4-C5-C6 -178°; C8-C9-C10-O11 -2°; C9-C10-C12-C13 -176°; C10-C12-C13-C14 88°   0.27

CC(=O)Nc1cccc(C(=O)CCN)c1

conformer  shape                                                                                              energy above the lowest (kcal/mol)
1          C1-C2-N4-C5 177°; C2-N4-C5-C6 2°; C8-C9-C10-O11 -179°; C9-C10-C12-C13 -179°; C10-C12-C13-N14 67°   0.00
2          C1-C2-N4-C5 -177°; C2-N4-C5-C6 176°; C8-C9-C10-O11 1°; C9-C10-C12-C13 -179°; C10-C12-C13-N14 67°   0.27
3          C1-C2-N4-C5 177°; C2-N4-C5-C6 1°; C8-C9-C10-O11 -179°; C9-C10-C12-C13 -177°; C10-C12-C13-N14 66°   0.73
4          C1-C2-N4-C5 177°; C2-N4-C5-C6 -179°; C8-C9-C10-O11 -1°; C9-C10-C12-C13 178°; C10-C12-C13-N14 -66°  0.91
5          C1-C2-N4-C5 178°; C2-N4-C5-C6 5°; C8-C9-C10-O11 1°; C9-C10-C12-C13 -178°; C10-C12-C13-N14 67°      0.99

CC(=O)Nc1cccc(C(=O)CCl)c1

conformer  shape                                                                          energy above the lowest (kcal/mol)
1          C1-C2-N4-C5 177°; C2-N4-C5-C6 4°; C8-C9-C10-O11 -176°; C9-C10-C12-Cl13 71°     0.00
2          C1-C2-N4-C5 176°; C2-N4-C5-C6 -170°; C8-C9-C10-O11 8°; C9-C10-C12-Cl13 69°     0.30
3          C1-C2-N4-C5 178°; C2-N4-C5-C6 -178°; C8-C9-C10-O11 -2°; C9-C10-C12-Cl13 -179°  0.59
4          C1-C2-N4-C5 178°; C2-N4-C5-C6 2°; C8-C9-C10-O11 -180°; C9-C10-C12-Cl13 -180°   0.62
5          C1-C2-N4-C5 -177°; C2-N4-C5-C6 -8°; C8-C9-C10-O11 2°; C9-C10-C12-Cl13 69°      0.70